## Heats of reaction (computed, isolated molecules, 298.15 K, ±0.6 kcal/mol)

reaction: heat of reaction (kcal/mol); Gibbs energy of reaction (kcal/mol)
OC(O)(CF)C1CC1 + ClCl (chlorine) → OC(O)(C(F)Cl)C1CC1 + Cl (hydrogen chloride): -29.5; -28.8
OC(O)(CF)C1CC1 → OC(CF)=C1CC1 + O (water): 28.0; 15.7